Calculated enthalpies of isomers of C8H14O2 (isolated molecules, 298.15 K, ±0.2 kcal/mol)

isomer: enthalpy above the lowest of these (kcal/mol)
- CO[C@@H]1CC[C@@H](C=O)CC1: 0.0
- CO[C@@H]1CC[C@H](C=O)CC1: 0.0